Distorted molecules: calculated positions (Å), displacements from the relaxed shape (Å), forces (kJ/mol/Å, ±0.9) and work on the way back, half of force times distance (kJ/mol); atoms in the order of the SMILES, hydrogens last

C[S@@](=O)C[C@@H](N)[C@H]1CO1:

C1: at (-0.236, -3.165, -0.806); moved by (0.020, 0.052, -0.039); force (-182.4, -83.1, 262.2); work (9.1)
S2: at (0.832, -1.806, -0.986); moved by (-0.006, 0.007, -0.002); force (-28.1, 125.4, -236.2); work (-0.8)
O3: at (0.505, -1.277, -2.397); moved by (-0.072, 0.004, -0.051); force (67.7, -56.6, 180.1); work (7.1)
C4: at (0.008, -0.738, 0.158); moved by (-0.003, -0.010, -0.040); force (71.6, 96.9, 361.8); work (7.8)
C5: at (0.562, 0.729, 0.184); moved by (0.001, 0.026, 0.090); force (48.3, -40.8, -357.3); work (16.6)
N6: at (0.116, 1.462, -1.120); moved by (-0.030, 0.047, -0.019); force (112.5, -76.3, 161.6); work (5.0)
C7: at (0.165, 1.478, 1.386); moved by (0.025, 0.011, 0.060); force (-182.9, 148.6, -165.3); work (6.4)
C8: at (-0.048, 2.949, 1.306); moved by (0.072, 0.048, 0.002); force (-150.3, -281.3, 142.4); work (12.0)
O9: at (-1.237, 1.907, 1.283); moved by (-0.033, -0.048, -0.032); force (230.6, 119.0, 72.3); work (7.8)
H10: at (0.099, -3.980, -1.377); moved by (0.015, 0.013, 0.070); force (51.5, -80.2, -106.9); work (3.9)
H11: at (-0.228, -3.565, 0.272); moved by (-0.029, 0.004, 0.010); force (7.1, 78.3, -127.7); work (0.6)
H12: at (-1.292, -2.919, -1.062); moved by (-0.024, -0.009, -0.039); force (85.7, 5.9, 2.4); work (1.1)
H13: at (-1.061, -0.660, 0.038); moved by (0.002, 0.076, 0.039); force (-36.4, -34.2, -36.6); work (2.0)
H14: at (0.204, -1.144, 1.260); moved by (-0.002, 0.018, 0.078); force (-33.8, 30.2, -212.8); work (8.0)
H15: at (1.670, 0.688, 0.166); moved by (0.015, 0.035, 0.064); force (-38.0, -0.8, -11.3); work (0.7)
H16: at (-0.883, 1.583, -1.037); moved by (-0.027, 0.021, 0.018); force (-16.6, -9.8, -10.0); work (0.0)
H17: at (0.320, 0.852, -1.922); moved by (-0.004, 0.017, -0.009); force (-23.6, 19.3, 56.8); work (0.0)
H18: at (0.482, 0.990, 2.263); moved by (0.051, -0.023, -0.005); force (5.0, -18.0, 136.2); work (0.0)
H19: at (0.053, 3.446, 0.387); moved by (0.049, 0.014, 0.016); force (17.7, 44.6, -83.2); work (-0.1)
H20: at (-0.025, 3.472, 2.255); moved by (-0.011, 0.001, 0.036); force (-5.5, 13.1, -28.3); work (0.5)

Sum of the work: 87.9 kJ/mol. Energy above the relaxed shape: 92.9 kJ/mol

N#Cc1ccc(/C(Cc2ccncc2)=N\O)cc1:

N1: at (-3.731, -1.895, -3.891); moved by (0.000, -0.011, 0.009); force (32.2, -12.3, 31.8); work (-0.2)
C2: at (-2.960, -1.788, -3.027); moved by (0.003, -0.032, 0.015); force (-145.0, 21.1, -165.4); work (1.8)
C3: at (-2.062, -1.553, -1.990); moved by (-0.047, 0.040, -0.012); force (340.8, -65.7, -112.6); work (8.6)
C4: at (-2.488, -1.533, -0.721); moved by (-0.031, 0.002, -0.064); force (168.5, 91.3, 411.5); work (15.7)
C5: at (-1.557, -1.355, 0.399); moved by (-0.021, 0.006, 0.033); force (120.4, -36.7, -697.3); work (12.9)
C6: at (-0.193, -1.251, 0.014); moved by (-0.020, 0.012, -0.070); force (-58.9, 5.2, 480.3); work (16.2)
C7: at (0.776, -1.043, 1.227); moved by (-0.011, -0.021, 0.040); force (-64.7, 115.6, -133.0); work (3.5)
C8: at (0.541, 0.227, 2.142); moved by (-0.027, 0.054, 0.066); force (202.9, -91.9, -179.6); work (11.1)
C9: at (0.686, 1.491, 1.254); moved by (-0.037, 0.044, -0.030); force (453.6, -353.9, 185.6); work (19.0)
C10: at (-0.306, 2.192, 0.848); moved by (0.064, -0.014, -0.037); force (-721.4, 305.6, -17.6); work (24.9)
C11: at (-0.140, 3.398, 0.122); moved by (0.020, 0.053, 0.005); force (76.8, -301.7, 68.4); work (7.1)
N12: at (1.056, 3.716, -0.278); moved by (0.011, -0.050, -0.007); force (-178.1, 384.4, -194.2); work (9.9)
C13: at (2.085, 3.034, 0.035); moved by (-0.007, 0.004, -0.080); force (119.3, -253.2, 183.4); work (8.3)
C14: at (1.962, 1.898, 0.794); moved by (-0.023, 0.020, -0.086); force (40.9, -135.3, 130.8); work (7.4)
N15: at (1.845, -1.708, 1.404); moved by (0.011, 0.008, -0.030); force (64.2, 33.4, 156.3); work (1.9)
O16: at (1.997, -2.805, 0.613); moved by (0.017, -0.012, 0.062); force (-358.7, 90.4, -214.4); work (10.2)
C17: at (0.279, -1.336, -1.261); moved by (0.018, -0.007, -0.020); force (-250.1, -47.5, -137.7); work (0.7)
C18: at (-0.636, -1.536, -2.295); moved by (0.017, -0.049, -0.025); force (-150.1, 82.4, 228.4); work (6.1)
H19: at (-3.499, -1.524, -0.461); moved by (0.013, 0.099, -0.021); force (-147.8, -28.7, 0.6); work (2.4)
H20: at (-1.887, -1.381, 1.340); moved by (-0.006, -0.068, -0.049); force (-100.4, 10.2, 333.8); work (8.2)
H21: at (-0.404, 0.087, 2.566); moved by (0.027, -0.046, 0.055); force (-166.3, 33.2, 40.6); work (1.9)
H22: at (1.244, 0.193, 2.993); moved by (-0.052, 0.061, 0.109); force (-0.1, 11.2, -66.0); work (3.3)
H23: at (-1.388, 1.935, 1.232); moved by (-0.013, 0.017, 0.068); force (200.7, 46.7, -89.5); work (4.0)
H24: at (-0.994, 3.907, -0.180); moved by (0.006, -0.041, 0.025); force (-101.4, 122.5, -50.9); work (3.5)
H25: at (3.062, 3.362, -0.154); moved by (-0.001, -0.021, 0.052); force (103.5, 68.4, -80.3); work (2.9)
H26: at (2.837, 1.340, 1.151); moved by (-0.033, 0.021, -0.002); force (-27.0, 25.4, -34.9); work (-0.7)
H27: at (2.777, -3.210, 0.820); moved by (0.012, 0.017, -0.072); force (306.5, -110.1, 125.0); work (3.6)
H28: at (1.286, -1.291, -1.457); moved by (-0.029, -0.039, 0.004); force (201.7, 15.6, -37.4); work (3.3)
H29: at (-0.312, -1.504, -3.279); moved by (0.010, 0.024, 0.018); force (38.0, -25.4, -165.7); work (1.6)

Sum of the work: 198.9 kJ/mol. Energy above the relaxed shape: 199.0 kJ/mol

CC(C)CC(=O)OC(=O)CCC#N:

C1: at (0.466, 0.179, -3.978); moved by (-0.031, 0.062, 0.083); force (129.5, -282.5, -333.0); work (24.6)
C2: at (0.656, -0.622, -2.738); moved by (0.000, 0.000, 0.000); force (-16.5, 19.5, 95.4); work (0.0)
C3: at (-0.143, -1.919, -2.744); moved by (0.000, 0.000, 0.000); force (-1.7, 5.2, -8.3); work (0.0)
C4: at (0.221, 0.281, -1.591); moved by (0.000, 0.000, 0.000); force (5.0, -14.0, 41.9); work (0.0)
C5: at (0.593, -0.244, -0.237); moved by (0.000, 0.000, 0.000); force (-2.1, 1.8, 2.6); work (0.0)
O6: at (1.297, -1.168, 0.019); moved by (0.000, 0.000, 0.000); force (-0.2, 0.2, -0.7); work (0.0)
O7: at (0.056, 0.582, 0.756); moved by (0.000, 0.000, 0.000); force (-0.1, 1.7, 5.2); work (0.0)
C8: at (-0.251, 0.041, 1.981); moved by (0.000, 0.000, 0.000); force (-2.6, -5.7, -0.1); work (0.0)
O9: at (-0.544, -1.104, 2.152); moved by (0.000, 0.000, 0.000); force (1.4, 4.9, -0.9); work (0.0)
C10: at (-0.227, 1.108, 3.038); moved by (0.000, 0.000, 0.000); force (0.9, 0.4, 2.0); work (0.0)
C11: at (-0.726, 0.559, 4.370); moved by (0.000, 0.000, 0.000); force (1.0, 1.8, 0.0); work (0.0)
C12: at (-0.702, 1.592, 5.405); moved by (0.000, 0.000, 0.000); force (0.6, 0.7, 0.4); work (0.0)
N13: at (-0.672, 2.428, 6.202); moved by (0.000, 0.000, 0.000); force (-0.3, -1.3, -1.2); work (0.0)
H14: at (-0.547, 0.389, -4.226); moved by (0.000, 0.000, 0.000); force (-86.0, 40.9, 17.9); work (0.0)
H15: at (0.811, -0.512, -4.892); moved by (0.000, 0.000, 0.000); force (-65.2, 131.1, 164.2); work (0.0)
H16: at (1.092, 1.029, -4.083); moved by (0.000, 0.000, 0.000); force (36.3, 91.8, 28.0); work (0.0)
H17: at (1.710, -0.864, -2.591); moved by (0.000, 0.000, 0.000); force (0.0, 5.1, -8.6); work (0.0)
H18: at (-0.030, -2.464, -1.809); moved by (0.000, 0.000, 0.000); force (1.6, 3.2, -1.3); work (0.0)
H19: at (-1.204, -1.708, -2.896); moved by (0.000, 0.000, 0.000); force (-0.3, -0.7, 0.2); work (0.0)
H20: at (0.185, -2.568, -3.555); moved by (0.000, 0.000, 0.000); force (0.6, 0.5, -1.8); work (0.0)
H21: at (0.676, 1.273, -1.674); moved by (0.000, 0.000, 0.000); force (-0.3, -2.8, 0.0); work (0.0)
H22: at (-0.859, 0.443, -1.605); moved by (0.000, 0.000, 0.000); force (0.0, -0.7, -1.1); work (0.0)
H23: at (-0.834, 1.948, 2.702); moved by (0.000, 0.000, 0.000); force (0.3, 0.0, -0.9); work (0.0)
H24: at (0.796, 1.478, 3.122); moved by (0.000, 0.000, 0.000); force (-1.6, -0.4, 0.1); work (0.0)
H25: at (-0.111, -0.280, 4.690); moved by (0.000, 0.000, 0.000); force (0.7, -0.4, 0.1); work (0.0)
H26: at (-1.743, 0.185, 4.269); moved by (0.000, 0.000, 0.000); force (-0.9, -0.3, 0.0); work (0.0)

Sum of the work: 24.6 kJ/mol. Energy above the relaxed shape: 26.7 kJ/mol

C/N=C(/CCc1ccccc1)COC:

C1: at (2.369, 1.277, -2.110); moved by (0.000, 0.000, 0.000); force (1.0, 2.4, 2.5); work (0.0)
N2: at (2.345, 1.276, -0.654); moved by (0.000, 0.000, 0.000); force (0.6, 1.6, -2.9); work (0.0)
C3: at (1.761, 0.310, -0.062); moved by (0.000, 0.000, 0.000); force (0.5, -1.5, 0.2); work (0.0)
C4: at (1.658, 0.359, 1.440); moved by (0.000, 0.000, 0.000); force (-2.9, -1.6, 1.4); work (0.0)
C5: at (0.484, 1.259, 1.869); moved by (0.000, 0.000, 0.000); force (5.4, -11.2, 9.2); work (0.0)
C6: at (-0.817, 0.869, 1.220); moved by (0.000, 0.000, 0.000); force (10.0, 129.0, -96.3); work (0.0)
C7: at (-1.296, 1.697, 0.145); moved by (0.042, 0.072, -0.025); force (-327.7, -559.9, 189.4); work (29.4)
C8: at (-2.506, 1.237, -0.481); moved by (0.000, 0.000, 0.000); force (125.2, 107.9, 16.5); work (0.0)
C9: at (-3.173, 0.084, -0.085); moved by (0.000, 0.000, 0.000); force (25.9, 14.8, 10.5); work (0.0)
C10: at (-2.666, -0.674, 0.967); moved by (0.000, 0.000, 0.000); force (0.6, -3.7, 2.7); work (0.0)
C11: at (-1.498, -0.285, 1.611); moved by (0.000, 0.000, 0.000); force (-6.6, 22.5, -23.8); work (0.0)
C12: at (1.083, -0.820, -0.802); moved by (0.000, 0.000, 0.000); force (-3.3, 1.2, 0.6); work (0.0)
O13: at (0.815, -1.897, 0.063); moved by (0.000, 0.000, 0.000); force (0.3, -1.0, 0.9); work (0.0)
C14: at (-0.006, -2.858, -0.559); moved by (0.000, 0.000, 0.000); force (-1.6, 2.4, 0.7); work (0.0)
H15: at (2.932, 0.426, -2.502); moved by (0.000, 0.000, 0.000); force (0.7, -0.6, -1.2); work (0.0)
H16: at (2.853, 2.187, -2.454); moved by (0.000, 0.000, 0.000); force (-1.1, -1.1, 0.7); work (0.0)
H17: at (1.363, 1.240, -2.536); moved by (0.000, 0.000, 0.000); force (-0.3, -0.6, 0.0); work (0.0)
H18: at (1.524, -0.644, 1.839); moved by (0.000, 0.000, 0.000); force (0.3, 1.3, -0.6); work (0.0)
H19: at (2.583, 0.778, 1.830); moved by (0.000, 0.000, 0.000); force (2.7, 0.3, 0.6); work (0.0)
H20: at (0.390, 1.219, 2.955); moved by (0.000, 0.000, 0.000); force (1.6, 0.1, 3.1); work (0.0)
H21: at (0.727, 2.285, 1.594); moved by (0.000, 0.000, 0.000); force (0.7, 0.4, 1.5); work (0.0)
H22: at (-0.817, 2.522, -0.142); moved by (0.000, 0.000, 0.000); force (173.9, 299.7, -104.3); work (0.0)
H23: at (-2.894, 1.839, -1.291); moved by (0.000, 0.000, 0.000); force (-14.2, -6.4, -7.2); work (0.0)
H24: at (-4.082, -0.217, -0.584); moved by (0.000, 0.000, 0.000); force (1.0, 3.1, -2.2); work (0.0)
H25: at (-3.182, -1.570, 1.284); moved by (0.000, 0.000, 0.000); force (0.0, 0.4, 0.4); work (0.0)
H26: at (-1.102, -0.888, 2.418); moved by (0.000, 0.000, 0.000); force (2.9, 3.4, -0.1); work (0.0)
H27: at (0.146, -0.436, -1.233); moved by (0.000, 0.000, 0.000); force (1.0, 0.0, 0.9); work (0.0)
H28: at (1.712, -1.155, -1.634); moved by (0.000, 0.000, 0.000); force (1.4, -0.9, -1.8); work (0.0)
H29: at (-0.158, -3.663, 0.154); moved by (0.000, 0.000, 0.000); force (-0.1, -0.9, 0.8); work (0.0)
H30: at (-0.975, -2.424, -0.827); moved by (0.000, 0.000, 0.000); force (0.9, -0.5, -0.1); work (0.0)
H31: at (0.466, -3.260, -1.460); moved by (0.000, 0.000, 0.000); force (1.3, -0.6, -1.8); work (0.0)

Sum of the work: 29.4 kJ/mol. Energy above the relaxed shape: 28.2 kJ/mol